**Geometry and vibrations, computed (gas phase, Å, at the energy minimum)**

**CC[C@H](CO)NC(C)=O, C6H13NO2**

22
CC[C@H](CO)NC(C)=O
C -2.644 -0.640 0.677
C -1.131 -0.578 0.824
C -0.524 0.629 0.114
C -0.875 0.685 -1.379
O -0.869 -0.559 -2.030
N 0.919 0.717 0.368
C 1.858 -0.101 -0.154
C 3.255 0.074 0.386
O 1.619 -0.944 -1.012
H -3.113 0.278 1.035
H -3.052 -1.467 1.255
H -2.925 -0.788 -0.364
H -0.858 -0.522 1.880
H -0.679 -1.482 0.419
H -0.935 1.539 0.557
H -0.203 1.400 -1.864
H -1.890 1.072 -1.469
H 0.014 -0.929 -1.876
H 1.217 1.338 1.097
H 3.382 0.990 0.958
H 3.484 -0.778 1.025
H 3.951 0.064 -0.447

Frequencies (harmonic, cm-1): 57, 68, 98, 115, 166, 219, 242, 257, 313, 345, 413, 462, 503, 589, 639, 694, 705, 786, 814, 925, 942, 992, 1036, 1049, 1062, 1086, 1123, 1167, 1183, 1268, 1280, 1299, 1344, 1359, 1392, 1408, 1415, 1416, 1478, 1485, 1495, 1498, 1506, 1507, 1524, 1569, 1727, 3007, 3036, 3039, 3043, 3058, 3090, 3098, 3114, 3134, 3138, 3157, 3651, 3655
Zero-point energy: 509.9 kJ/mol
Entropy at 298.15 K (vibrations below 60 cm^-1 counted as 60): 421.9 J/(mol K)
Rotational constants (GHz): 2.640, 1.063, 0.916

**O=C(O)[C@H]([SiH3])NC(F)F, C3H7F2NO2Si**

16
O=C(O)[C@H]([SiH3])NC(F)F
O -2.203 0.072 0.216
C -1.265 -0.682 0.252
O -1.385 -2.003 0.472
C 0.170 -0.256 0.137
Si 0.992 -0.081 1.841
N 0.302 1.040 -0.528
C 0.426 0.978 -1.925
F -0.500 0.157 -2.517
F 1.625 0.440 -2.251
H -2.328 -2.179 0.585
H 0.726 -1.014 -0.415
H 0.761 -1.293 2.648
H 0.388 1.089 2.504
H 2.430 0.131 1.623
H -0.472 1.639 -0.270
H 0.335 1.964 -2.372

Frequencies (harmonic, cm-1): 38, 74, 83, 126, 140, 167, 241, 248, 433, 506, 530, 549, 561, 631, 657, 689, 726, 765, 886, 931, 948, 959, 965, 1014, 1043, 1142, 1150, 1195, 1215, 1298, 1370, 1392, 1442, 1528, 1807, 2264, 2273, 2289, 3102, 3142, 3545, 3772
Zero-point energy: 286.1 kJ/mol
Entropy at 298.15 K (vibrations below 60 cm^-1 counted as 60): 421.8 J/(mol K)
Rotational constants (GHz): 1.668, 1.063, 0.777